Calculated electron affinities of radicals (isolated molecules, 298.15 K, machine-learned potential, ±0.019 eV):

radical: anion; electron affinity (eV)
C#CC[CH]C#N: C#CC[CH-]C#N; 1.624
C#CC[CH]C(C)=O: C#CC[CH-]C(C)=O; 1.928
C#CCCC([CH2])=O: C#CCCC([CH2-])=O; 2.034
[C]#CCC: [C-]#CCC; 2.809
[C]#CCCC(C)C: [C-]#CCCC(C)C; 2.910
[C]#CCCCBr: [C-]#CCCCBr; 3.133
[C]#CCCC(C)=O: [C-]#CCCC(C)=O; 3.172
[C]#CCCC#N: [C-]#CCCC#N; 3.358